Geometry and vibrations (calculated, isolated molecules, Å, at the energy minimum):

**CS[C@@H]1C[C@H](Br)OC1=O, C5H7BrO2S**

Vibrational wavenumbers, cm⁻¹: 62, 74, 83, 166, 175, 229, 274, 303, 327, 492, 605, 647, 684, 735, 768, 781, 868, 959, 973, 988, 1010, 1056, 1104, 1155, 1195, 1235, 1253, 1292, 1336, 1363, 1371, 1472, 1489, 1494, 1855, 3048, 3066, 3102, 3141, 3147, 3156, 3165
Zero-point energy: 309.2 kJ/mol
Entropy at 298.15 K (vibrations below 60 cm^-1 counted as 60): 416.0 J/(mol K)
Rotational constants (GHz): 1.586, 0.666, 0.562

16
CS[C@@H]1C[C@H](Br)OC1=O C5H7BrO2S
C -0.127 0.281 -0.497
O 1.595 1.369 0.855
H -0.331 1.184 -1.069
S -1.476 0.015 0.687
H -0.596 1.895 1.914
C 1.185 0.430 0.245
H -0.778 -1.563 -1.506
H -2.331 1.615 2.176
C 0.105 -0.949 -1.363
H -1.784 2.407 0.686
Br 0.531 -3.087 0.551
C -1.539 1.654 1.432
H 0.484 -0.642 -2.339
H 1.927 -2.198 -1.267
C 1.220 -1.687 -0.627
O 1.914 -0.725 0.123

**O=C[C@@H]1COC(=O)[C@@H]1S, C5H6O3S**

Vibrational wavenumbers, cm⁻¹: 65, 78, 176, 190, 198, 221, 240, 362, 498, 554, 663, 684, 702, 788, 845, 878, 929, 964, 1065, 1074, 1078, 1142, 1198, 1225, 1234, 1284, 1303, 1349, 1410, 1423, 1526, 1777, 1847, 2702, 2953, 3036, 3093, 3133, 3162
Zero-point energy: 281.4 kJ/mol
Entropy at 298.15 K (vibrations below 60 cm^-1 counted as 60): 391.1 J/(mol K)
Rotational constants (GHz): 2.188, 1.208, 0.889

15
O=C[C@@H]1COC(=O)[C@@H]1S C5H6O3S
H -1.499 -2.005 1.580
H -0.025 1.532 -1.878
C -0.606 -1.383 -0.902
H 1.650 1.065 1.793
O -0.952 -2.497 -1.160
C 0.687 0.442 -0.109
H -1.211 1.390 -0.563
S -0.995 -0.772 1.714
O 0.501 2.531 1.036
C -0.394 0.894 -1.084
C 0.175 -0.932 0.324
C 0.967 1.419 1.003
O -0.882 -0.318 -1.683
H 0.952 -1.648 0.568
H 1.631 0.284 -0.640

**O=C[C@@H]1COC(=O)[C@H]1S, C5H6O3S**

Vibrational wavenumbers, cm⁻¹: 48, 95, 152, 173, 195, 252, 260, 373, 486, 622, 659, 702, 716, 805, 865, 901, 918, 958, 990, 1057, 1099, 1130, 1191, 1216, 1244, 1253, 1301, 1365, 1397, 1423, 1526, 1787, 1856, 2702, 2931, 3063, 3075, 3128, 3144
Zero-point energy: 281.5 kJ/mol
Entropy at 298.15 K (vibrations below 60 cm^-1 counted as 60): 390.1 J/(mol K)
Rotational constants (GHz): 1.789, 1.220, 1.037

15
O=C[C@@H]1COC(=O)[C@H]1S C5H6O3S
C 0.209 -0.148 -1.523
H -2.088 0.532 0.023
O -1.004 -0.686 -1.233
H 1.807 0.339 -0.166
H -0.191 -1.672 2.224
H -1.936 -1.169 0.521
C 0.471 -1.185 1.484
H -0.318 0.777 1.611
C -0.120 0.044 0.826
C 0.755 0.568 -0.299
H 1.057 2.437 -1.705
C -1.413 -0.320 0.087
S 0.490 2.355 -0.495
O 1.561 -1.632 1.241
O 0.720 -0.241 -2.597

**O=C(O)[C@@H]1CCCC[C@@H]1[N+](=O)[O-], C7H11NO4**

Vibrational wavenumbers, cm⁻¹: 34, 82, 118, 135, 155, 226, 282, 328, 355, 391, 448, 474, 498, 538, 596, 632, 635, 723, 774, 804, 855, 866, 896, 927, 938, 960, 1045, 1062, 1089, 1106, 1130, 1168, 1180, 1242, 1266, 1273, 1311, 1325, 1352, 1358, 1372, 1382, 1393, 1394, 1407, 1414, 1485, 1498, 1499, 1512, 1607, 1829, 3009, 3019, 3031, 3048, 3069, 3090, 3092, 3114, 3121, 3125, 3775
Zero-point energy: 495.6 kJ/mol
Entropy at 298.15 K (vibrations below 60 cm^-1 counted as 60): 426.2 J/(mol K)
Rotational constants (GHz): 1.276, 0.917, 0.665

23
O=C(O)[C@@H]1CCCC[C@@H]1[N+](=O)[O-] C7H11NO4
C -0.181 -0.014 1.750
H -0.261 2.062 2.291
H -0.604 2.919 -0.031
H -0.988 1.260 -1.876
O 2.150 -0.681 -0.717
C -0.764 1.865 0.195
H 0.170 -3.089 -2.399
H -1.236 -0.195 1.966
O -0.153 -0.933 -3.044
N 1.694 -0.893 0.396
H 1.095 1.649 1.262
O 2.360 -1.119 1.392
O -0.016 -2.621 -1.575
C -0.524 -0.471 -0.707
H 0.391 -0.325 2.621
C 0.031 1.460 1.431
H -1.832 1.742 0.400
C -0.374 1.018 -1.011
H -1.584 -0.675 -0.506
C 0.187 -0.905 0.570
C -0.192 -1.323 -1.910
H 0.659 1.218 -1.293
H -0.025 -1.948 0.795